# Calculated bond strengths (isolated molecules, 298.15 K, ±2 kJ/mol)

## COc1ccnc(CO)c1

bond	radicals formed	bond dissociation enthalpy (kJ/mol)
C-H	COc1[c]cnc(CO)c1 + hydrogen atom ([H])	478.2
C-H	COc1[c]c(CO)ncc1 + hydrogen atom ([H])	474.3
C-H	COc1c[c]nc(CO)c1 + hydrogen atom ([H])	453.5
O-H	COc1ccnc(C[O])c1 + hydrogen atom ([H])	444.5
C-O	methoxy radical (C[O]) + OCc1c[c]ccn1	433.8
C-H	[CH2]Oc1ccnc(CO)c1 + hydrogen atom ([H])	412.8
C-C	COc1c[c]ncc1 + [CH2]O	409.6
C-O	[CH2]c1cc(OC)ccn1 + hydroxyl radical ([OH])	357.7
C-H	COc1ccnc([CH]O)c1 + hydrogen atom ([H])	335.3
C-O	methyl radical ([CH3]) + [O]c1ccnc(CO)c1	306.8

## COc1ccnc(Cc2ccccc2)c1

bond	radicals formed	bond dissociation enthalpy (kJ/mol)
C-H	COc1[c]cnc(Cc2ccccc2)c1 + hydrogen atom ([H])	476.0
C-H	COc1[c]c(Cc2ccccc2)ncc1 + hydrogen atom ([H])	472.4
C-H	COc1ccnc(Cc2cc[c]cc2)c1 + hydrogen atom ([H])	470.9
C-H	COc1ccnc(Cc2c[c]ccc2)c1 + hydrogen atom ([H])	470.5
C-H	COc1ccnc(Cc2[c]cccc2)c1 + hydrogen atom ([H])	470.3
C-H	COc1c[c]nc(Cc2ccccc2)c1 + hydrogen atom ([H])	448.1
C-O	methoxy radical (C[O]) + [c]1ccnc(Cc2ccccc2)c1	431.7
C-H	[CH2]Oc1ccnc(Cc2ccccc2)c1 + hydrogen atom ([H])	411.7
C-C	[CH2]c1cc(OC)ccn1 + phenyl radical ([c]1ccccc1)	387.1
C-C	COc1c[c]ncc1 + benzyl radical ([CH2]c1ccccc1)	365.1
C-H	COc1ccnc([CH]c2ccccc2)c1 + hydrogen atom ([H])	344.3
C-O	methyl radical ([CH3]) + [O]c1ccnc(Cc2ccccc2)c1	301.6